# Isomers (calculated, gas phase, 298.15 K)

## C11H16Si (±2 kJ/mol)

isomer: ΔH relative to the lowest isomer listed (kJ/mol)
C[Si](C)(C)/C=C/c1ccccc1: 0.0
C=C(C)C[SiH2]Cc1ccccc1: 88.8
C[Si](C)(C)[C@@H]1C=CC2=CC=C[C@@H]21: 103.1
C=CCC[SiH2]c1ccc(C)cc1: 109.9
[SiH3][C@@H]1CC[C@H]1Cc1ccccc1: 154.8

## C16H27N3O2S (±1.3 kJ/mol)

O=C(N[C@@H]1CCCSCC1)N[C@@H]1C[C@@H]2CCC[C@H](/C=N/O)[C@@H]21: 0.0
O=C(N[C@@H]1CCCSCC1)N[C@@H]1C[C@H]2CCC[C@@H](/C=N/O)[C@@H]21: 4.4
O=C(N[C@@H]1CCCSCC1)N[C@H]1C[C@@H]2CCC[C@@H](/C=N\O)[C@H]21: 20.6
O=C(N[C@@H]1CCCSCC1)N[C@H]1C[C@@H]2CCC[C@H](/C=N\O)[C@H]21: 22.9

## C4H4N4O4 (±0.9 kJ/mol)

COC(=O)O/N=C/c1nnno1: 0.0
COC(=O)O/N=C\c1nnno1: 8.2